Electron affinities of radicals (calculated, gas phase, 298.15 K, ±0.5 kcal/mol)

radical: anion; electron affinity (kcal/mol)
CN(C)CC=CCC[NH]: CN(C)CC=CCC[NH-]; 20.2
CN(C)CC=C[CH]C#N: CN(C)CC=C[CH-]C#N; 40.6
CN(C)CC=CCC[O]: CN(C)CC=CCC[O-]; 46.1
CCCC=CC[S]: CCCC=CC[S-]; 49.1
CN(C)CC=CC[S]: CN(C)CC=CC[S-]; 50.8